**Arch cut from silver, Ag34, computed**

Root-mean-square spreads of the atoms along three axes (Å): as cut 6.5 × 3.4 × 1.0, relaxed 4.8 × 2.5 × 1.2

Energy released: 11.3 eV, error not measured

As cut (Å):
Ag -10.15 -0.00 2.08
Ag -10.13 -0.02 6.08
Ag -8.13 -2.01 2.03
Ag -8.11 -2.04 6.10
Ag -8.09 -2.05 10.16
Ag -8.11 0.03 0.02
Ag -8.12 0.02 4.06
Ag -8.10 -0.01 8.16
Ag -6.11 -2.07 8.14
Ag -6.08 0.00 2.06
Ag -6.11 -0.01 6.05
Ag -6.11 -0.00 10.15
Ag -4.05 -2.02 10.10
Ag -4.08 0.02 8.12
Ag -2.03 -2.05 8.12
Ag -2.02 0.01 10.14
Ag -0.01 -1.98 10.15
Ag -0.02 -0.00 8.08
Ag 2.04 -2.04 8.14
Ag 2.03 -0.00 10.14
Ag 4.07 -2.08 10.16
Ag 4.08 -0.00 8.11
Ag 6.06 -2.02 -0.00
Ag 6.10 -2.05 4.03
Ag 6.08 -2.06 8.13
Ag 6.10 -0.02 2.03
Ag 6.06 -0.01 6.10
Ag 6.07 -0.04 10.11
Ag 8.17 -1.99 2.04
Ag 8.13 -2.03 6.11
Ag 8.08 -2.06 10.11
Ag 8.13 -0.02 -0.02
Ag 8.12 0.03 4.05
Ag 8.11 -0.04 8.12

Relaxed (Å):
Ag (-8.05, -1.18, 4.21); Ag (-7.91, 0.67, 6.38); Ag (-5.23, -1.91, 4.23); Ag (-6.75, -1.83, 6.51); Ag (-5.81, -1.46, 9.07); Ag (-6.59, -0.65, 2.05); Ag (-5.99, 0.70, 4.47); Ag (-5.30, 0.51, 7.20); Ag (-4.09, -2.14, 6.84); Ag (-4.05, 0.14, 2.62); Ag (-3.34, 0.04, 5.24); Ag (-4.19, 0.78, 9.72); Ag (-3.04, -1.70, 9.35); Ag (-2.75, 1.52, 7.49); Ag (-1.58, -0.96, 7.13); Ag (-1.44, 0.56, 9.75); Ag (-0.30, -1.98, 9.39); Ag (0.02, 1.27, 7.43); Ag (1.21, -1.23, 7.13); Ag (1.30, 0.28, 9.76); Ag (2.46, -2.23, 9.43); Ag (2.80, 1.01, 7.52); Ag (5.24, -3.19, 1.78); Ag (4.26, -3.02, 4.32); Ag (3.44, -2.84, 6.97); Ag (4.09, -0.81, 2.66); Ag (3.19, -0.60, 5.25); Ag (4.03, -0.03, 9.80); Ag (7.02, -3.05, 3.85); Ag (6.14, -2.84, 6.42); Ag (5.23, -2.53, 9.08); Ag (6.82, -0.93, 2.12); Ag (5.95, -0.61, 4.69); Ag (5.11, -0.43, 7.32)


**Boat cut from table salt, Na16Cl16**

Root-mean-square spreads of the atoms along three axes (Å): as cut 4.4 × 3.4 × 1.4, relaxed 3.9 × 2.5 × 1.4

Energy released: 8.3 eV, ±2%


**Giraffe cut from diamond, C61H80, heated, 1.5 ps at each temperature**

| temperature (K) | bonds left from before heating | pieces | outcome |
| --- | --- | --- | --- |
| 300 | 100% | 1 | holds its shape |
| 700 | 100% | 1 | holds its shape |
| 1100 | 100% | 1 | holds its shape |
| 1600 | 100% | 1 | holds its shape |
| 2200 | 100% | 1 | bends but holds |